Conformers (calculated, isolated molecules, atoms numbered as in the SMILES, hydrogens last, ±0.1 kcal/mol)

CN[C@H]1CN([C@@H](C)c2nnco2)CN[C@H]1P(C)C:

conformer: shape | energy above the lowest (kcal/mol)
1: C1-N2-C3-C4 70°; C4-N5-C6-C7 -54°; N5-C6-C8-N9 -115°; N14-C15-P16-C17 175°; N2 on C3 axial; C6 on N5 equatorial; P16 on C15 equatorial | 0.00
2: C1-N2-C3-C4 81°; C4-N5-C6-C7 -52°; N5-C6-C8-N9 -111°; N14-C15-P16-C17 -64°; N2 on C3 axial; C6 on N5 equatorial; P16 on C15 equatorial | 0.09
3: C1-N2-C3-C4 83°; C4-N5-C6-C7 57°; N5-C6-C8-N9 124°; N14-C15-P16-C17 -65°; N2 on C3 axial; C6 on N5 equatorial; P16 on C15 equatorial | 0.89
4: C1-N2-C3-C4 63°; C4-N5-C6-C7 -55°; N5-C6-C8-N9 -118°; N14-C15-P16-C17 -66°; N2 on C3 axial; C6 on N5 equatorial; P16 on C15 equatorial | 2.38
5: C1-N2-C3-C4 159°; C4-N5-C6-C7 -65°; N5-C6-C8-N9 98°; N14-C15-P16-C17 -49°; N2 on C3 equatorial; C6 on N5 equatorial; P16 on C15 axial | 2.64

CN[C@H]1CN([C@@H](C)c2nnco2)CN[C@@H]1P(C)C:

1: C1-N2-C3-C4 75°; C4-N5-C6-C7 73°; N5-C6-C8-N9 -110°; N14-C15-P16-C17 -45°; N2 on C3 equatorial; C6 on N5 equatorial; P16 on C15 equatorial | 0.00
2: C1-N2-C3-C4 67°; C4-N5-C6-C7 -75°; N5-C6-C8-N9 -108°; N14-C15-P16-C17 62°; N2 on C3 equatorial; C6 on N5 equatorial; P16 on C15 equatorial | 1.94
3: C1-N2-C3-C4 73°; C4-N5-C6-C7 74°; N5-C6-C8-N9 -110°; N14-C15-P16-C17 64°; N2 on C3 equatorial; C6 on N5 equatorial; P16 on C15 equatorial | 2.82
4: C1-N2-C3-C4 -67°; C4-N5-C6-C7 -68°; N5-C6-C8-N9 92°; N14-C15-P16-C17 -62°; N2 on C3 equatorial; C6 on N5 equatorial; P16 on C15 equatorial | 2.84

CN[C@H]1CN(C(F)(F)F)CC[C@H](N(C)C)O1:

1: C1-N2-C3-C4 177°; C4-N5-C6-F7 68°; C11-C12-N13-C14 166° | 0.00
2: C1-N2-C3-C4 -65°; C4-N5-C6-F7 69°; C11-C12-N13-C14 174° | 0.43
3: C1-N2-C3-C4 -64°; C4-N5-C6-F7 -55°; C11-C12-N13-C14 172° | 2.23
4: C1-N2-C3-C4 -179°; C4-N5-C6-F7 -47°; C11-C12-N13-C14 173° | 2.60
5: C1-N2-C3-C4 174°; C4-N5-C6-F7 -173°; C11-C12-N13-C14 166° | 2.70